## Bond lengths and angles, calculated (isolated molecules, atoms numbered as in the SMILES, hydrogens last)

### CCC[C@H](C)OC

bond: length (Å)
C1-C2: 1.522
C2-C3: 1.521
C3-C4: 1.517
C4-C5: 1.520
C4-O6: 1.421
O6-C7: 1.408

angle: value (degrees)
C1-C2-C3: 112.1
C2-C3-C4: 113.7
C3-C4-C5: 111.6
C3-C4-O6: 106.9
C5-C4-O6: 111.5
C4-O6-C7: 113.6

### COCC(=O)OCC(=O)OC

bond: length (Å)
C1-O2: 1.418
O2-C3: 1.394
C3-C4: 1.518
C4=O5: 1.202
C4-O6: 1.345
O6-C7: 1.415
C7-C8: 1.514
C8=O9: 1.201
C8-O10: 1.335
O10-C11: 1.434

angle: value (degrees)
C1-O2-C3: 111.8
O2-C3-C4: 115.3
C3-C4-O5: 123.6
C3-C4-O6: 112.6
O5-C4-O6: 123.8
C4-O6-C7: 114.0
O6-C7-C8: 110.5
C7-C8-O9: 125.1
C7-C8-O10: 109.9
O9-C8-O10: 124.9
C8-O10-C11: 114.4

### CC(=O)C/C=N/CS

bond: length (Å)
C1-C2: 1.503
C2=O3: 1.210
C2-C4: 1.525
C4-C5: 1.498
C5=N6: 1.269
N6-C7: 1.447
C7-S8: 1.812

angle: value (degrees)
C1-C2-O3: 123.0
C1-C2-C4: 116.0
O3-C2-C4: 120.9
C2-C4-C5: 108.2
C4-C5-N6: 121.3
C5-N6-C7: 116.7
N6-C7-S8: 110.8

### C#CCC(C)(C)NNc1nc(/C=N/O)cc(C(C)C)c1P(C)C

bond: length (Å)
C1#C2: 1.206
C2-C3: 1.462
C3-C4: 1.539
C4-C5: 1.522
C4-C6: 1.524
C4-N7: 1.482
N7-N8: 1.406
N8-C9: 1.365
C9:N10: 1.335
N10:C11: 1.340
C11-C12: 1.468
C12=N13: 1.276
N13-O14: 1.397
C11:C15: 1.380
C15:C16: 1.401
C16-C17: 1.513
C17-C18: 1.529
C17-C19: 1.528
C16:C20: 1.397
C20-P21: 1.837
P21-C22: 1.837
P21-C23: 1.837
C20:C9: 1.434

angle: value (degrees)
C1-C2-C3: 179.4
C2-C3-C4: 114.6
C3-C4-C5: 108.1
C3-C4-C6: 110.7
C3-C4-N7: 108.3
C5-C4-C6: 110.4
C5-C4-N7: 105.5
C6-C4-N7: 113.6
C4-N7-N8: 113.2
N7-N8-C9: 120.5
N8-C9-N10: 115.7
N8-C9-C20: 120.6
N10-C9-C20: 123.7
C9-N10-C11: 118.0

### C#CCC(C)(C)NNc1nc(/C=N\O)cc(C(C)C)c1P(C)C

bond: length (Å)
C1#C2: 1.206
C2-C3: 1.460
C3-C4: 1.539
C4-C5: 1.520
C4-C6: 1.525
C4-N7: 1.480
N7-N8: 1.410
N8-C9: 1.380
C9:N10: 1.329
N10:C11: 1.348
C11-C12: 1.465
C12=N13: 1.289
N13-O14: 1.372
C11:C15: 1.382
C15:C16: 1.400
C16-C17: 1.516
C17-C18: 1.530
C17-C19: 1.526
C16:C20: 1.403
C20-P21: 1.841
P21-C22: 1.839
P21-C23: 1.851
C20:C9: 1.425

angle: value (degrees)
C1-C2-C3: 179.2
C2-C3-C4: 113.9
C3-C4-C5: 110.6
C3-C4-C6: 110.4
C3-C4-N7: 105.6
C5-C4-C6: 110.6
C5-C4-N7: 105.4
C6-C4-N7: 114.0
C4-N7-N8: 113.3
N7-N8-C9: 120.4
N8-C9-N10: 116.3
N8-C9-C20: 120.0
N10-C9-C20: 123.7
C9-N10-C11: 118.8

### O=C(O)CCC(=O)C(=O)CC(F)F

bond: length (Å)
O1=C2: 1.207
C2-O3: 1.340
C2-C4: 1.503
C4-C5: 1.522
C5-C6: 1.510
C6=O7: 1.210
C6-C8: 1.531
C8=O9: 1.208
C8-C10: 1.504
C10-C11: 1.503
C11-F12: 1.360
C11-F13: 1.358

angle: value (degrees)
O1-C2-O3: 122.9
O1-C2-C4: 124.5
O3-C2-C4: 112.6
C2-C4-C5: 110.5
C4-C5-C6: 109.3
C5-C6-O7: 122.8
C5-C6-C8: 117.6
O7-C6-C8: 119.7
C6-C8-O9: 120.1
C6-C8-C10: 115.7
O9-C8-C10: 124.2
C8-C10-C11: 112.1
C10-C11-F12: 109.4
C10-C11-F13: 109.7